## Reaction energies (computed, isolated molecules, 298.15 K, ±3 kJ/mol)

reaction	type	ΔH (kJ/mol)
C#CCC1CCC(Oc2ccccc2)C1=O + chlorine (ClCl) → C#CCC1C(=O)C(Oc2ccccc2)CC1Cl + hydrogen chloride (Cl)	chlorination of a saturated carbon	-126.1
C#CCC1CCC(Oc2ccccc2)C1=O + chlorine (ClCl) → C#CCC1CCC(Oc2ccccc2Cl)C1=O + hydrogen chloride (Cl)	chlorination of the aromatic ring	-118.0
C#CCC1CCC(Oc2ccccc2)C1=O + hydrogen ([H][H]) → C#CCC1CCC(Oc2ccccc2)C1O	hydrogenation of the C=O bond	-75.7
C#CCC1CCC(Oc2ccccc2)C1=O + chlorine (ClCl) → C#CCC1CC(Cl)C(Oc2ccccc2)C1=O + hydrogen chloride (Cl)	chlorination of a saturated carbon	-124.1
C#CCC1CCC(Oc2ccccc2)C1=O + hydrogen ([H][H]) → C=CCC1CCC(Oc2ccccc2)C1=O	hydrogenation of the C#C bond to C=C	-166.5
C#CCC1CCC(Oc2ccccc2)C1=O + methylamine (CN) → C#CCC1CCC(Oc2ccccc2)C1=NC + water (O)	imine formation with methylamine	-11.0
C#CCC1CCC(Oc2ccccc2)C1=O + hydrogen cyanide (C#N) → C#CCC1CCC(Oc2ccccc2)C1(O)C#N	addition of hydrogen cyanide to the carbonyl group	-56.8
C#CCC1CCC(Oc2ccccc2)C1=O + hydroxylamine (NO) → C#CCC1CCC(Oc2ccccc2)C1=NO + water (O)	oxime formation	-51.6
C#CCC1CCC(S)C1=O + methane (C) → acetylene (C#C) + CCC1CCC(S)C1=O	exchange of groups with methane	29.5
C#CCC1CCC(S)C1=O + chlorine (ClCl) → C#CCC1C(=O)C(S)CC1Cl + hydrogen chloride (Cl)	chlorination of a saturated carbon	-125.1
C#CCC1CCC(S)C1=O + chlorine (ClCl) → C#CCC1CC(Cl)C(S)C1=O + hydrogen chloride (Cl)	chlorination of a saturated carbon	-124.1
C#CCC1CCC(S)C1=O + methanol (CO) → C#CCC1CCC(S)C1(O)OC	addition of methanol to the carbonyl group	-35.0
C#CCC1CCC(S)C1=O + hydrogen ([H][H]) → C=CCC1CCC(S)C1=O	hydrogenation of the C#C bond to C=C	-166.7
C#CCC1CCC(S)C1=O + water (O) → C#CCC1CCC(S)C1(O)O	hydration of the carbonyl group	-32.9
C#CCC1CCC(S)C1=O + methylamine (CN) → C#CCC1CCC(S)C1=NC + water (O)	imine formation with methylamine	-4.2
C#CCC1CCC(S)C1=O + hydroxylamine (NO) → C#CCC1CCC(S)C1=NO + water (O)	oxime formation	-44.6
C=C(C)C1CCC(C(F)(F)F)C1=O + water (O) → CC(CO)C1CCC(C(F)(F)F)C1=O	addition of water to the C=C bond	-32.9
C=C(C)C1CCC(C(F)(F)F)C1=O + hydrogen bromide (Br) → CC(CBr)C1CCC(C(F)(F)F)C1=O	addition of hydrogen bromide to the C=C bond	-67.0
C=C(C)C1CCC(C(F)(F)F)C1=O + chlorine (ClCl) → C=C(C)C1(Cl)CCC(C(F)(F)F)C1=O + hydrogen chloride (Cl)	chlorination of a saturated carbon	-116.9
C=C(C)C1CCC(C(F)(F)F)C1=O + hydrogen ([H][H]) → C=C(C)C1CCC(C(F)(F)F)C1O	hydrogenation of the C=O bond	-72.1
C=C(C)C1CCC(C(F)(F)F)C1=O + bromine (BrBr) → CC(Br)(CBr)C1CCC(C(F)(F)F)C1=O	addition of bromine to the C=C bond	-125.5
C=C(C)C1CCC(C(F)(F)F)C1=O + methane (C) → C=CC1CCC(C(F)(F)F)C1=O + ethane (CC)	exchange of groups with methane	24.0
C=C(C)C1CCC(C(F)(F)F)C1=O + hydrogen ([H][H]) → CC(C)C1CCC(C(F)(F)F)C1=O	hydrogenation of the C=C bond	-121.9
C=C(C)C1CCC(C(F)(F)F)C1=O + hydroxylamine (NO) → C=C(C)C1CCC(C(F)(F)F)C1=NO + water (O)	oxime formation	-44.6
C=C(C)C1CCC(N(C)C)C1=O + chlorine (ClCl) → C=C(C)C1CC(Cl)C(N(C)C)C1=O + hydrogen chloride (Cl)	chlorination of a saturated carbon	-125.8
C=C(C)C1CCC(N(C)C)C1=O + hydrogen bromide (Br) → CC(CBr)C1CCC(N(C)C)C1=O	addition of hydrogen bromide to the C=C bond	-67.4
C=C(C)C1CCC(N(C)C)C1=O + bromine (BrBr) → CN(C)C1CCC(C(C)(Br)CBr)C1=O	addition of bromine to the C=C bond	-127.2
C=C(C)C1CCC(N(C)C)C1=O + hydrogen chloride (Cl) → CC(CCl)C1CCC(N(C)C)C1=O	addition of hydrogen chloride to the C=C bond	-57.7
C=C(C)C1CCC(N(C)C)C1=O + water (O) → CC(CO)C1CCC(N(C)C)C1=O	addition of water to the C=C bond	-36.8
C=C(C)C1CCC(N(C)C)C1=O + hydrogen ([H][H]) → C=C(C)C1CCC(N(C)C)C1O	hydrogenation of the C=O bond	-67.7
C=C(C)C1CCC(N(C)C)C1=O + 1,3-butadiene (C=CC=C) → CN(C)C1CCC(C2(C)CC=CCC2)C1=O	Diels-Alder reaction with 1,3-butadiene	-161.6
C=C(C)C1CCC(N(C)C)C1=O + methane (C) → C=CC1CCC(N(C)C)C1=O + ethane (CC)	exchange of groups with methane	24.1
C=CC1CCC(CF)C1=O + hydrogen bromide (Br) → O=C1C(CF)CCC1CCBr	addition of hydrogen bromide to the C=C bond	-73.8
C=CC1CCC(CF)C1=O + water (O) → CC(O)C1CCC(CF)C1=O	addition of water to the C=C bond	-62.8
C=CC1CCC(CF)C1=O + hydrogen ([H][H]) → CCC1CCC(CF)C1=O	hydrogenation of the C=C bond	-127.4
C=CC1CCC(CF)C1=O + chlorine (ClCl) → C=CC1C(=O)C(CF)CC1Cl + hydrogen chloride (Cl)	chlorination of a saturated carbon	-126.1
C=CC1CCC(CF)C1=O + hydrogen bromide (Br) → CC(Br)C1CCC(CF)C1=O	addition of hydrogen bromide to the C=C bond	-83.9
C=CC1CCC(CF)C1=O + hydrogen cyanide (C#N) → C=CC1CCC(CF)C1(O)C#N	addition of hydrogen cyanide to the carbonyl group	-43.5
C=CC1CCC(CF)C1=O + hydroxylamine (NO) → C=CC1CCC(CF)C1=NO + water (O)	oxime formation	-40.7
C=CC1CCC(CF)C1=O + 1,3-butadiene (C=CC=C) → O=C1C(CF)CCC1C1CC=CCC1	Diels-Alder reaction with 1,3-butadiene	-165.0
C=CC1CCC(CN)C1=O + methanol (CO) → C=CC1CCC(CN)C1(O)OC	addition of methanol to the carbonyl group	-24.4
C=CC1CCC(CN)C1=O + hydrogen chloride (Cl) → CC(Cl)C1CCC(CN)C1=O	addition of hydrogen chloride to the C=C bond	-74.2
C=CC1CCC(CN)C1=O + methylamine (CN) → C=CC1CCC(CN)C1=NC + water (O)	imine formation with methylamine	-1.8
C=CC1CCC(CN)C1=O + hydrogen chloride (Cl) → NCC1CCC(CCCl)C1=O	addition of hydrogen chloride to the C=C bond	-62.8
C=CC1CCC(CN)C1=O + 1,3-butadiene (C=CC=C) → NCC1CCC(C2CC=CCC2)C1=O	Diels-Alder reaction with 1,3-butadiene	-165.4
C=CC1CCC(CN)C1=O + hydrogen bromide (Br) → NCC1CCC(CCBr)C1=O	addition of hydrogen bromide to the C=C bond	-73.1
C=CC1CCC(CN)C1=O + water (O) → C=CC1CCC(CN)C1(O)O	hydration of the carbonyl group	-27.7
C=CC1CCC(CN)C1=O + methane (C) → ethylene (C=C) + CC1CCC(CN)C1=O	exchange of groups with methane	18.9
C=CC1CCC(c2ccc(F)cc2)C1=O + hydrogen bromide (Br) → CC(Br)C1CCC(c2ccc(F)cc2)C1=O	addition of hydrogen bromide to the C=C bond	-84.9
C=CC1CCC(c2ccc(F)cc2)C1=O + hydrogen ([H][H]) → C=CC1CCC(c2ccc(F)cc2)C1O	hydrogenation of the C=O bond	-56.3
C=CC1CCC(c2ccc(F)cc2)C1=O + methane (C) → ethylene (C=C) + CC1CCC(c2ccc(F)cc2)C1=O	exchange of groups with methane	18.4
C=CC1CCC(c2ccc(F)cc2)C1=O + nitric acid (O[N+](=O)[O-]) → C=CC1CCC(c2ccc(F)cc2[N+](=O)[O-])C1=O + water (O)	nitration of the aromatic ring with nitric acid	-116.8
C=CC1CCC(c2ccc(F)cc2)C1=O + chlorine (ClCl) → C=CC1CC(Cl)C(c2ccc(F)cc2)C1=O + hydrogen chloride (Cl)	chlorination of a saturated carbon	-127.1
C=CC1CCC(c2ccc(F)cc2)C1=O + chlorine (ClCl) → C=CC1CCC(Cl)(c2ccc(F)cc2)C1=O + hydrogen chloride (Cl)	chlorination of a saturated carbon	-120.1
C=CC1CCC(c2ccc(F)cc2)C1=O + hydroxylamine (NO) → C=CC1CCC(c2ccc(F)cc2)C1=NO + water (O)	oxime formation	-42.0
C=CC1CCC(c2ccc(F)cc2)C1=O + hydrogen bromide (Br) → O=C1C(CCBr)CCC1c1ccc(F)cc1	addition of hydrogen bromide to the C=C bond	-74.5
C=CC1CCC(c2ccco2)C1=O + hydrogen bromide (Br) → CC(Br)C1CCC(c2ccco2)C1=O	addition of hydrogen bromide to the C=C bond	-84.2
C=CC1CCC(c2ccco2)C1=O + methylamine (CN) → C=CC1CCC(c2ccco2)C1=NC + water (O)	imine formation with methylamine	-3.6
C=CC1CCC(c2ccco2)C1=O + nitric acid (O[N+](=O)[O-]) → C=CC1CCC(c2occc2[N+](=O)[O-])C1=O + water (O)	nitration of the aromatic ring with nitric acid	-123.9
C=CC1CCC(c2ccco2)C1=O + hydrogen ([H][H]) → C=CC1CCC(c2ccco2)C1O	hydrogenation of the C=O bond	-58.6
C=CC1CCC(c2ccco2)C1=O + chlorine (ClCl) → C=CC1CCC(c2occc2Cl)C1=O + hydrogen chloride (Cl)	chlorination of the aromatic ring	-110.0
C=CC1CCC(c2ccco2)C1=O + water (O) → CC(O)C1CCC(c2ccco2)C1=O	addition of water to the C=C bond	-57.1
C=CC1CCC(c2ccco2)C1=O + water (O) → C=CC1CCC(c2ccco2)C1(O)O	hydration of the carbonyl group	-26.6
C=CC1CCC(c2ccco2)C1=O + water (O) → O=C1C(CCO)CCC1c1ccco1	addition of water to the C=C bond	-44.7